Computed electron affinities of radicals (isolated molecules, 298.15 K, ±2 kJ/mol):

| radical | anion | electron affinity (kJ/mol) |
| --- | --- | --- |
| CSc1ccc2c(C[NH])c[nH]c2c1 | CSc1ccc2c(C[NH-])c[nH]c2c1 | 95 |
| CSc1ccc2c(c1)[N]C=C2N(C)C | CSc1ccc2c(N(C)C)c[n-]c2c1 | 199 |
| CSc1ccc2c(c1)[N]C=C2C | CSc1ccc2c(C)c[n-]c2c1 | 233 |
| CSc1ccc2c(c1)[N]C=C2C(C)C | CSc1ccc2c(C(C)C)c[n-]c2c1 | 239 |
| CSC1=C[N]c2cc(SC)ccc21 | CSc1ccc2c(SC)c[n-]c2c1 | 248 |
| CSc1ccc2c(c1)[N]C=C2CN | CSc1ccc2c(CN)c[n-]c2c1 | 251 |
| CSc1ccc2c(c1)[N]C=C2Cl | CSc1ccc2c(Cl)c[n-]c2c1 | 262 |
| CSc1ccc2c(c1)[N]C=C2C(F)(F)F | CSc1ccc2c(C(F)(F)F)c[n-]c2c1 | 304 |
| CSc1ccc2c(c1)[N]C=C2C=O | CSc1ccc2c(C=O)c[n-]c2c1 | 310 |